Effects of one substituent, calculated (isolated molecules, 298.15 K, machine-learned potential, ±0.02 eV)

Bond dissociation enthalpy

substituent: molecule, product, bond dissociation enthalpy (eV)
4-pyridyl: C[Si](C)(C)C(=O)Cc1ccncc1, C[Si](C)(C)C(=O)[CH]c1ccncc1 + [H], 3.707
cyano: C[Si](C)(C)C(=O)CC#N, C[Si](C)(C)C(=O)[CH]C#N + [H], 3.843
acetoxy: CC(=O)OCC(=O)[Si](C)(C)C, CC(=O)O[CH]C(=O)[Si](C)(C)C + [H], 3.844
formyl: C[Si](C)(C)C(=O)CC=O, C[Si](C)(C)C(=O)[CH]C=O + [H], 3.880
H: CC(=O)[Si](C)(C)C, [CH2]C(=O)[Si](C)(C)C + [H], 4.094

Deprotonation enthalpy

substituent: molecule, product, deprotonation enthalpy (eV)
nitro: CC(=O)CCC(C)[N+](=O)[O-], CC(=O)[CH-]CC(C)[N+](=O)[O-], 15.378
cyano: CC(=O)CCC(C)C#N, CC(=O)[CH-]CC(C)C#N, 15.464
phenyl: CC(=O)CCC(C)c1ccccc1, CC(=O)[CH-]CC(C)c1ccccc1, 15.714
isopropyl: CC(=O)CCC(C)C(C)C, CC(=O)[CH-]CC(C)C(C)C, 15.782
vinyl: C=CC(C)CCC(C)=O, C=CC(C)C[CH-]C(C)=O, 15.783

Hydrolysis of the C(=O)-N bond with O

substituent: molecule, product, reaction enthalpy (eV)
aminomethyl: NCCNC(=O)c1cccc(CN)c1, NCCN + NCc1cccc(C(=O)O)c1, 0.284
methyl: Cc1cccc(C(=O)NCCN)c1, Cc1cccc(C(=O)O)c1 + NCCN, 0.289
H: NCCNC(=O)c1ccccc1, NCCN + O=C(O)c1ccccc1, 0.290
mercapto: NCCNC(=O)c1cccc(S)c1, NCCN + O=C(O)c1cccc(S)c1, 0.300
formyl: NCCNC(=O)c1cccc(C=O)c1, NCCN + O=Cc1cccc(C(=O)O)c1, 0.325